Computed conformers of OCC[C@@H]1CCC=C[C@H]1c1ccc(F)cc1 (gas phase, atoms numbered as in the SMILES, hydrogens last, ±0.4 kJ/mol):

conformer: shape | ΔE (kJ/mol)
1: H17-O1-C2-C3 -58°; O1-C2-C3-C4 -60°; C2-C3-C4-C5 -72°; C8-C9-C10-C11 54° | 0.0
2: H17-O1-C2-C3 -81°; O1-C2-C3-C4 56°; C2-C3-C4-C5 -175°; C8-C9-C10-C11 66° | 1.7
3: H17-O1-C2-C3 -178°; O1-C2-C3-C4 -176°; C2-C3-C4-C5 -70°; C8-C9-C10-C11 53° | 3.6
4: H17-O1-C2-C3 179°; O1-C2-C3-C4 63°; C2-C3-C4-C5 -86°; C8-C9-C10-C11 -128° | 4.0
5: H17-O1-C2-C3 -57°; O1-C2-C3-C4 -178°; C2-C3-C4-C5 61°; C8-C9-C10-C11 53° | 5.3